Enthalpies of isomers (calculated, gas phase, 298.15 K)

C8H16BrNO (±2 kJ/mol)

isomer: relative enthalpy (kJ/mol)
CC(=O)N[C@@H](Br)CC(C)(C)C: 0
CO/C(CBr)=N/CC(C)(C)C: 116
CC(=O)N[C@@H](Br)CCC(C)C: 5
CC(C)(C)OCN1CC(Br)C1: 203
CC(C)(C)N1CCO[C@@H](Br)C1: 126
CC(C)(C)[C@@H]1CN(Br)CCO1: 189
CN(CC(C)(C)C)C(=O)CBr: 49
CO/C(CC(C)(C)C)=N/CBr: 111

C7H11N2PS (±2 kJ/mol)

CSc1nccc(P(C)C)n1: 0
C=CCc1nsnc1P(C)C: 52

C12H20N2O3S (±3 kJ/mol)

CC(=O)S[C@@H]1CC[C@@]23COCO[C@@H]2CNC[C@@H]3N1: 82
O=CN1CCC[C@@H]1S(=O)(=O)[C@@H]1CCC[C@H]2NC[C@@H]12: 105
O=C(N[C@@H]1[C@@H]2OCC[C@@H]2N[C@H]1CO)[C@H]1CCCS1: 0
CO[C@@]12S[C@@H]3NCC[C@H]3[C@]1(CO)CC[C@@H]2C(N)=O: 55
CC(C)Oc1cc(N)cc(C(C)(C)S(N)(=O)=O)c1: 6
CCc1cc(C)[nH]c1S(=O)(=O)NC1CCOCC1: 68

C12H13NO3 (±3 kJ/mol)

COC1=CCC[C@@H]1c1ccc([N+](=O)[O-])cc1: 413
COC(=O)CC(=O)/C=C/c1ccc(N)cc1: 101
COc1ccc([C@@H](C=O)/C=C\C(N)=O)cc1: 155
N#CCCC(=O)C[C@@H](O)Oc1ccccc1: 124
COC(=O)c1cccc(/C=C/CC(N)=O)c1: 46
CC(=O)CC(=O)CC(=O)c1ccc(N)cc1: 74
O=C1CC[C@@H](c2ccccc2)C[C@@H]1[N+](=O)[O-]: 327
CC(=O)N[C@@H]1C[C@H](c2ccccc2)C(=O)O1: 0
COc1ccc(/N=C/C=C/OC(C)=O)cc1: 194
CC(=O)/C=C/C(=O)OCc1ccc(N)cc1: 107
CC(=O)O[C@@H](CC#N)COc1ccccc1: 110
N#Cc1ccc(COC(=O)CCCO)cc1: 93

C9H10F2 (±2 kJ/mol)

FC(F)C1=C[C@@H]2C=CC[C@H]1C2: 0
C#C[C@@H]1CCC=C[C@H]1C(F)F: 93
CC#CC1=CCC[C@@H]1C(F)F: 73

C12H18O2SSi (±3 kJ/mol)

C=C[C@@H](OC(=O)C[Si](C)(C)C)c1cccs1: 0
C[Si](C)(C)COC(=S)COc1ccccc1: 63
C[Si](C)(C)CC(=S)OCOc1ccccc1: 21

C13H16O3 (±1.1 kJ/mol)

C=C[C@@H](CC(C)=O)OC/C=C/c1ccco1: 0
C=C[C@@H](CC(C)=O)OC/C=C\c1ccco1: 8

C16H20F3NO (±1.3 kJ/mol)

C=C[C@@H]1CC[C@H](NC)Cc2c1ccc(OC(F)(F)F)c2C: 2
C=C[C@@H]1CC[C@@H](NC)Cc2c1ccc(OC(F)(F)F)c2C: 0